Conformers (calculated, isolated molecules, atoms numbered as in the SMILES, hydrogens last, machine-learned potential, ±0.1 kcal/mol):

C[S@@](=O)CC(=O)O/N=C\c1cccs1

conformer	shape	energy above the lowest (kcal/mol)
1	C1-S2-C4-C5 -54°; S2-C4-C5-O6 92°; C4-C5-O7-N8 -174°; C5-O7-N8-C9 -163°; N8-C9-C10-C11 15°	0.00
2	C1-S2-C4-C5 72°; S2-C4-C5-O6 -89°; C4-C5-O7-N8 -179°; C5-O7-N8-C9 172°; N8-C9-C10-C11 180°	0.01
3	C1-S2-C4-C5 -61°; S2-C4-C5-O6 85°; C4-C5-O7-N8 -179°; C5-O7-N8-C9 -167°; N8-C9-C10-C11 -179°	0.05
4	C1-S2-C4-C5 72°; S2-C4-C5-O6 -12°; C4-C5-O7-N8 179°; C5-O7-N8-C9 -176°; N8-C9-C10-C11 179°	0.79
5	C1-S2-C4-C5 72°; S2-C4-C5-O6 -6°; C4-C5-O7-N8 1°; C5-O7-N8-C9 180°; N8-C9-C10-C11 1°	1.47

CS/C=N/OC(=O)CC(=O)O

conformer	shape	energy above the lowest (kcal/mol)
1	C1-S2-C3-N4 0°; C3-N4-O5-C6 179°; N4-O5-C6-O7 -179°; O5-C6-C8-C9 -61°; C6-C8-C9-O10 149°	0.00
2	C1-S2-C3-N4 -1°; C3-N4-O5-C6 174°; N4-O5-C6-O7 -4°; O5-C6-C8-C9 158°; C6-C8-C9-O10 -162°; hydrogen bond O11-H···O7 1.77 Å	0.16
3	C1-S2-C3-N4 0°; C3-N4-O5-C6 -180°; N4-O5-C6-O7 0°; O5-C6-C8-C9 179°; C6-C8-C9-O10 -179°; hydrogen bond O11-H···O7 1.74 Å	0.24
4	C1-S2-C3-N4 0°; C3-N4-O5-C6 -170°; N4-O5-C6-O7 5°; O5-C6-C8-C9 -164°; C6-C8-C9-O10 -107°	1.38
5	C1-S2-C3-N4 0°; C3-N4-O5-C6 179°; N4-O5-C6-O7 180°; O5-C6-C8-C9 -179°; C6-C8-C9-O10 97°	1.74